**Reaction energies, computed (isolated molecules, 298.15 K, ±0.7 kcal/mol)**

reaction: type | reaction enthalpy (kcal/mol)
COOC + chlorine, ClCl -> COOCCl + hydrogen chloride, Cl: chlorination of a saturated carbon | -31.7
CCN(O)c1ncncn1 + chlorine, ClCl -> ON(CCCl)c1ncncn1 + hydrogen chloride, Cl: chlorination of a saturated carbon | -27.6
Clc1cccc2ccc(Br)cc12 + chlorine, ClCl -> Clc1cc(Cl)c2cc(Br)ccc2c1 + hydrogen chloride, Cl: chlorination of the aromatic ring | -28.5
CC(C)(C)N1CCC(S(C)(=O)=O)C1 + methane, C -> ethane, CC + CC(C)N1CCC(S(C)(=O)=O)C1: exchange of groups with methane | 3.6
C=CC1CC([N+](=O)[O-])CO1 + bromine, BrBr -> O=[N+]([O-])C1COC(C(Br)CBr)C1: addition of bromine to the C=C bond | -28.5